**Calculated binding of pairs of molecules (isolated molecules, best geometry found, against the relaxed molecules far apart, from a machine-learned potential, ±0.004 eV)**

pair: binding energy (eV); closest contact
CC#C/C=C/Cl with CS: 0.181; H···H 2.61 Å
N with c1ccncc1: 0.187; H···N 2.24 Å

17
CC#C/C=C/Cl and CS, binding energy 0.181 eV
C 1.6523 2.0433 0.7519
C 1.4521 0.7502 0.1077
C 1.2624 -0.3238 -0.4150
C 1.0524 -1.5768 -1.0567
C 0.1080 -2.4311 -0.6491
Cl -0.1469 -3.9395 -1.4341
H 2.1747 1.9255 1.6998
H 2.2414 2.7016 0.1164
H 0.6948 2.5239 0.9501
H 1.6799 -1.8312 -1.9010
H -0.5542 -2.2417 0.1834
C -2.2031 0.5328 -0.1189
S -1.9624 -0.0684 1.5716
H -1.8378 1.5495 -0.2274
H -3.2749 0.5197 -0.2971
H -1.7128 -0.1167 -0.8382
H -0.6257 -0.0174 1.5565

15
N and c1ccncc1, binding energy 0.187 eV
N 1.9622 2.6386 -0.4893
H 2.4242 2.7845 -1.3768
H 1.0804 2.1747 -0.6854
H 1.7427 3.5560 -0.1253
C -0.9435 -2.0732 0.7068
C 0.2702 -1.4726 1.0099
C 0.5627 -0.2361 0.4461
N -0.2670 0.4094 -0.3800
C -1.4311 -0.1808 -0.6642
C -1.8144 -1.4127 -0.1495
H -1.2058 -3.0330 1.1285
H 0.9806 -1.9465 1.6709
H 1.4963 0.2690 0.6582
H -2.0862 0.3600 -1.3346
H -2.7712 -1.8373 -0.4151